**Conformers (computed, gas phase, atoms numbered as in the SMILES, hydrogens last, ±0.1 kcal/mol)**

**C[P@@](CF)[C@@H]1OC[C@H](C#N)O1**

| conformer | shape | relative energy (kcal/mol) |
| --- | --- | --- |
| 1 | C1-P2-C3-F4 46°; C1-P2-C5-O6 -179° | 0.00 |
| 2 | C1-P2-C3-F4 46°; C1-P2-C5-O6 -170° | 0.80 |
| 3 | C1-P2-C3-F4 176°; C1-P2-C5-O6 73° | 0.98 |
| 4 | C1-P2-C3-F4 -83°; C1-P2-C5-O6 69° | 1.71 |
| 5 | C1-P2-C3-F4 41°; C1-P2-C5-O6 -43° | 1.96 |

**C=C[C@@]1(OC)CCCOC[C@@]1(NC(C)=O)B(O)O**

| conformer | shape | relative energy (kcal/mol) |
| --- | --- | --- |
| 1 | C1-C2-C3-O4 -118°; C2-C3-O4-C5 63°; C10-C11-N12-C13 75°; C11-N12-C13-C14 -178°; C10-C11-B16-O17 -160°; hydrogen bond O18-H···O9 1.83 Å | 0.00 |
| 2 | C1-C2-C3-O4 -130°; C2-C3-O4-C5 55°; C10-C11-N12-C13 70°; C11-N12-C13-C14 -168°; C10-C11-B16-O17 71°; hydrogen bond N12-H···O4 1.90 Å; hydrogen bond O18-H···O15 1.65 Å | 3.47 |
| 3 | C1-C2-C3-O4 -26°; C2-C3-O4-C5 -59°; C10-C11-N12-C13 83°; C11-N12-C13-C14 176°; C10-C11-B16-O17 -171° | 11.26 |

**C=C[C@@]1(OC)CCCOC[C@]1(NC(C)=O)B(O)O**

| conformer | shape | relative energy (kcal/mol) |
| --- | --- | --- |
| 1 | C1-C2-C3-O4 -25°; C2-C3-O4-C5 -63°; C10-C11-N12-C13 -126°; C11-N12-C13-C14 172°; C10-C11-B16-O17 -129°; hydrogen bond O17-H···O4 1.90 Å | 0.00 |
| 2 | C1-C2-C3-O4 13°; C2-C3-O4-C5 68°; C10-C11-N12-C13 -74°; C11-N12-C13-C14 170°; C10-C11-B16-O17 -16° | 1.84 |
| 3 | C1-C2-C3-O4 -144°; C2-C3-O4-C5 61°; C10-C11-N12-C13 -145°; C11-N12-C13-C14 -180°; C10-C11-B16-O17 52°; hydrogen bond O18-H···O4 1.83 Å | 1.94 |
| 4 | C1-C2-C3-O4 -25°; C2-C3-O4-C5 -59°; C10-C11-N12-C13 -70°; C11-N12-C13-C14 180°; C10-C11-B16-O17 -31° | 5.57 |

**CC(=O)C/C=C(/O)Cc1ccc(C)cc1**

| conformer | shape | relative energy (kcal/mol) |
| --- | --- | --- |
| 1 | C1-C2-C4-C5 77°; C2-C4-C5-C6 81°; C5-C6-O7-H22 159°; C5-C6-C8-C9 -130°; C6-C8-C9-C10 81° | 0.00 |
| 2 | C1-C2-C4-C5 -82°; C2-C4-C5-C6 119°; C5-C6-O7-H22 2°; C5-C6-C8-C9 -80°; C6-C8-C9-C10 126° | 0.27 |
| 3 | C1-C2-C4-C5 -155°; C2-C4-C5-C6 105°; C5-C6-O7-H22 0°; C5-C6-C8-C9 -59°; C6-C8-C9-C10 147° | 0.27 |
| 4 | C1-C2-C4-C5 161°; C2-C4-C5-C6 82°; C5-C6-O7-H22 159°; C5-C6-C8-C9 -133°; C6-C8-C9-C10 -108° | 0.95 |
| 5 | C1-C2-C4-C5 -72°; C2-C4-C5-C6 -75°; C5-C6-O7-H22 162°; C5-C6-C8-C9 -132°; C6-C8-C9-C10 65° | 1.00 |